Effects of one substituent (computed, isolated molecules, 298.15 K, machine-learned potential, ±2 kJ/mol)

**Bond dissociation enthalpy**

substituent,molecule,product,bond dissociation enthalpy (kJ/mol)
hydroxymethyl,NCCCCCCCO,NCCCCC[CH]CO + [H],415.4
vinyl,C=CCCCCCCN,C=C[CH]CCCCCN + [H],356.4
acetyl,CC(=O)CCCCCCN,CC(=O)[CH]CCCCCN + [H],383.7
trifluoromethyl,NCCCCCCC(F)(F)F,NCCCCC[CH]C(F)(F)F + [H],428.4
hydroxy,NCCCCCCO,NCCCCC[CH]O + [H],392.0
carboxy,NCCCCCCC(=O)O,NCCCCC[CH]C(=O)O + [H],391.1
chloro,NCCCCCCCl,NCCCCC[CH]Cl + [H],407.9
benzyl,NCCCCCCCc1ccccc1,NCCCCC[CH]Cc1ccccc1 + [H],405.8

substituent,molecule,product,bond dissociation enthalpy (kJ/mol)
4-methylphenyl,COC(CCC#N)(OC)c1ccc(C)cc1,[CH3] + COC([O])(CCC#N)c1ccc(C)cc1,353.7
cyclopropyl,COC(CCC#N)(OC)C1CC1,[CH3] + COC([O])(CCC#N)C1CC1,351.1
trifluoromethoxy,COC(CCC#N)(OC)OC(F)(F)F,[CH3] + COC([O])(CCC#N)OC(F)(F)F,369.3
dihydroxyboryl,COC(CCC#N)(OC)B(O)O,[CH3] + COC([O])(CCC#N)B(O)O,324.9
ethynyl,C#CC(CCC#N)(OC)OC,C#CC([O])(CCC#N)OC + [CH3],358.0
H,COC(CCC#N)OC,[CH3] + COC([O])CCC#N,345.7

**Deprotonation enthalpy**

substituent,molecule,product,deprotonation enthalpy (kJ/mol)
nitro,O=[N+]([O-])C1C=CCCC1,O=[N+]([O-])[C-]1C=CCCC1,1441.5
carbamoyl,NC(=O)C1C=CCCC1,NC(=O)[C-]1C=CCCC1,1511.1
methoxycarbonyl,COC(=O)C1C=CCCC1,COC(=O)[C-]1C=CCCC1,1497.7
methylsulfonyl,CS(=O)(=O)C1C=CCCC1,CS(=O)(=O)[C-]1C=CCCC1,1493.8
cyano,N#CC1C=CCCC1,N#C[C-]1C=CCCC1,1499.3
acetyl,CC(=O)C1C=CCCC1,CC(=O)[C-]1C=CCCC1,1483.1
formyl,O=CC1C=CCCC1,O=C[C-]1C=CCCC1,1463.5
carboxy,O=C(O)C1C=CCCC1,O=C(O)[C-]1C=CCCC1,1488.5